# Computed bond dissociation enthalpies (gas phase, 298.15 K, some bonds left out, ±1.9 kJ/mol)

## NCC(=O)NC[SiH3]

bond: radicals formed; bond dissociation enthalpy (kJ/mol)
C-N: amino radical ([NH2]) + [CH2]C(=O)NC[SiH3]; 353
C-C: [CH2]N + O=[C]NC[SiH3]; 346
C-N: NC[C]=O + [NH]C[SiH3]; 394
C-N: [NH]C(=O)CN + [CH2][SiH3]; 384
C-Si: [CH2]NC(=O)CN + [SiH3]; 319
N-H: [NH]CC(=O)NC[SiH3] + hydrogen atom ([H]); 417
C-H: N[CH]C(=O)NC[SiH3] + hydrogen atom ([H]); 349
N-H: NCC(=O)[N]C[SiH3] + hydrogen atom ([H]); 435
C-H: NCC(=O)N[CH][SiH3] + hydrogen atom ([H]); 367
Si-H: NCC(=O)NC[SiH2] + hydrogen atom ([H]); 386

## CC(O[N+](=O)[O-])C(=O)O

C-O: C[CH]C(=O)O + [O][N+](=O)[O-]; 309
C-O: CC([C]=O)O[N+](=O)[O-] + hydroxyl radical ([OH]); 457
C-H: [CH2]C(O[N+](=O)[O-])C(=O)O + hydrogen atom ([H]); 434
O-H: CC(O[N+](=O)[O-])C([O])=O + hydrogen atom ([H]); 467
N-O: CC([O])C(=O)O + O=[N+][O-]; 173

## C#CCSCC#C

C-C: [C]#C + C#CCS[CH2]; 492
C-S: C#C[CH2] + C#CC[S]; 265
C-H: [C]#CCSCC#C + hydrogen atom ([H]); 558
C-H: C#C[CH]SCC#C + hydrogen atom ([H]); 356

## CC(=NO)[N+](=O)[O-]

C-C: methyl radical ([CH3]) + O=[N+]([O-])[C]=NO; 444
N-O: CC(=[N])[N+](=O)[O-] + hydroxyl radical ([OH]); 267
C-H: [CH2]C(=NO)[N+](=O)[O-] + hydrogen atom ([H]); 374
O-H: CC(=N[O])[N+](=O)[O-] + hydrogen atom ([H]); 353
C-N: C[C]=NO + O=[N+][O-]; 252

## c1cnc2ncoc2c1

C-H: [c]1cnc2ncoc2c1 + hydrogen atom ([H]); 477
C-H: [c]1ccc2ocnc2n1 + hydrogen atom ([H]); 454
C-H: [c]1nc2ncccc2o1 + hydrogen atom ([H]); 494
C-H: [c]1ccnc2ncoc12 + hydrogen atom ([H]); 477

## C#Cn1ccc(Cl)c1

C-N: [C]#C + ClC1=C[N]C=C1; 448
C-Cl: C#Cn1c[c]cc1 + chlorine atom ([Cl]); 422
C-H: [C]#Cn1ccc(Cl)c1 + hydrogen atom ([H]); 519
C-H: C#Cn1[c]cc(Cl)c1 + hydrogen atom ([H]); 508
C-H: C#Cn1c[c]c(Cl)c1 + hydrogen atom ([H]); 507
C-H: C#Cn1[c]c(Cl)cc1 + hydrogen atom ([H]); 514

## C1CC2CCSCC2C1

C-H: [CH]1CC2CCSCC2C1 + hydrogen atom ([H]); 404
C-H: [CH]1CCC2CSCCC12 + hydrogen atom ([H]); 408
C-H: C1C[C]2CCSCC2C1 + hydrogen atom ([H]); 397
C-H: [CH]1CSCC2CCCC12 + hydrogen atom ([H]); 412
C-H: [CH]1CC2CCCC2CS1 + hydrogen atom ([H]); 389
C-H: [CH]1SCCC2CCCC12 + hydrogen atom ([H]); 392
C-H: C1C[C]2CSCCC2C1 + hydrogen atom ([H]); 395
C-H: [CH]1CCC2CCSCC12 + hydrogen atom ([H]); 408

## C#CCC([SiH3])=NO

C-C: [C]#C + [CH2]C([SiH3])=NO; 461
C-C: C#C[CH2] + ON=[C][SiH3]; 324
C-Si: C#CC[C]=NO + [SiH3]; 386
N-O: C#CCC(=[N])[SiH3] + hydroxyl radical ([OH]); 251
C-H: [C]#CCC([SiH3])=NO + hydrogen atom ([H]); 559
C-H: C#C[CH]C([SiH3])=NO + hydrogen atom ([H]); 336
Si-H: C#CCC([SiH2])=NO + hydrogen atom ([H]); 381
O-H: C#CCC([SiH3])=N[O] + hydrogen atom ([H]); 349